**Computed geometry and vibrations of C/N=C(\CCOC)OC, C6H13NO2 (isolated molecules, Å, at the energy minimum)**

22
C/N=C(\CCOC)OC
C 1.195 0.723 2.039
N 1.130 -0.555 1.345
C 0.988 -0.552 0.090
C 0.888 0.609 -0.860
C -0.536 0.820 -1.336
O -1.323 1.181 -0.223
C -2.681 1.319 -0.570
O 0.888 -1.715 -0.598
C 0.908 -2.897 0.197
H 0.349 1.364 1.792
H 2.120 1.256 1.806
H 1.185 0.534 3.109
H 1.250 1.517 -0.385
H 1.517 0.396 -1.725
H -0.921 -0.100 -1.790
H -0.567 1.613 -2.091
H -3.087 0.378 -0.955
H -3.219 1.598 0.331
H -2.819 2.096 -1.328
H 0.812 -3.719 -0.505
H 0.083 -2.895 0.905
H 1.840 -2.971 0.752

Vibrational wavenumbers, cm⁻¹: 40, 72, 88, 98, 142, 192, 205, 230, 243, 285, 310, 349, 467, 486, 617, 695, 784, 858, 992, 1014, 1058, 1099, 1115, 1123, 1164, 1173, 1186, 1187, 1208, 1230, 1252, 1280, 1327, 1378, 1420, 1443, 1472, 1480, 1482, 1489, 1500, 1506, 1511, 1513, 1527, 1531, 1746, 2988, 2997, 3019, 3031, 3052, 3054, 3074, 3091, 3126, 3131, 3134, 3141, 3163
Zero-point energy: 5.242 eV
Entropy at 298.15 K (vibrations below 60 cm^-1 counted as 60): 435.5 J/(mol K)
Rotational constants (GHz): 2.126, 1.046, 0.876